# Computed geometry and vibrations (gas phase, Å, at the energy minimum)

## O=C(O)C/C=C/C=C\C=C/c1ccncc1, C13H13NO2

29
C13H13NO2
C -3.319 -4.518 -0.528
C -3.267 -3.256 0.044
O 4.213 4.029 -0.445
H 0.368 -1.711 0.004
O 3.128 5.824 0.344
H 3.787 6.251 -0.219
H -4.031 -5.249 -0.168
H 1.410 4.159 1.053
C -1.520 -2.729 -1.481
H -0.814 -2.044 -1.926
H 0.314 2.059 0.732
H -1.032 -4.338 -2.814
C 1.279 0.130 0.369
H -3.235 -0.572 0.470
H -1.339 0.732 0.851
H 2.743 3.899 2.154
C 2.393 2.263 0.817
H 3.356 1.776 0.721
C -2.334 -2.326 -0.421
C 1.269 1.551 0.654
H -3.939 -2.999 0.852
C -2.279 -0.986 0.176
C -1.177 -0.248 0.419
C 3.349 4.497 0.246
C 2.405 3.722 1.128
C -1.655 -4.015 -1.990
C 0.197 -0.668 0.232
N -2.529 -4.914 -1.531
H 2.259 -0.318 0.254

Frequencies (harmonic, cm-1): 18, 26, 32, 41, 84, 87, 112, 163, 203, 211, 260, 294, 362, 380, 389, 452, 476, 517, 524, 569, 601, 642, 665, 676, 726, 755, 768, 800, 812, 847, 864, 891, 896, 952, 970, 983, 992, 1004, 1007, 1017, 1028, 1091, 1108, 1108, 1142, 1166, 1213, 1219, 1235, 1243, 1264, 1287, 1294, 1323, 1336, 1360, 1399, 1418, 1440, 1457, 1480, 1529, 1590, 1618, 1646, 1671, 1699, 1822, 3029, 3105, 3153, 3158, 3163, 3172, 3173, 3173, 3180, 3188, 3193, 3205, 3770
Zero-point energy: 145.7 kcal/mol
Entropy at 298.15 K (vibrations below 60 cm^-1 counted as 60): 523.3 J/(mol K)
Rotational constants (GHz): 2.076, 0.130, 0.126

## C=C(CO/C=C/C(=O)OC)c1ccc(N)cc1, C13H15NO3

32
C13H15NO3
H 1.091 1.166 2.455
C -0.285 -0.780 -1.858
C -0.652 -3.279 -2.989
H 1.442 5.029 4.485
H 0.195 -3.363 -5.427
C -0.745 -1.822 -1.047
C -1.858 -2.389 1.096
C 0.489 1.992 2.114
O 1.874 3.288 3.441
H -2.401 -3.210 0.651
O 0.260 4.363 2.305
C -0.206 -2.227 -3.793
C -0.023 -0.975 -3.207
H 2.586 5.215 3.148
H 0.647 -1.769 -5.577
H -1.116 2.743 0.978
H 3.092 4.361 4.632
C 2.268 4.562 3.957
H 0.317 -0.146 -3.814
N -0.003 -2.413 -5.160
O -1.033 0.751 0.725
H 0.690 -0.382 0.784
C -0.553 1.870 1.277
C 0.824 3.335 2.598
H -0.152 0.207 -1.441
C -1.034 -1.610 0.384
H -1.225 -3.918 -1.043
H -0.415 -0.591 2.162
H -2.015 -2.205 2.150
C -0.359 -0.464 1.080
C -0.911 -3.077 -1.644
H -0.787 -4.262 -3.421

Frequencies (harmonic, cm-1): 19, 28, 40, 81, 93, 104, 108, 154, 175, 191, 209, 231, 278, 290, 330, 340, 361, 381, 415, 443, 459, 494, 518, 570, 610, 637, 664, 700, 727, 752, 760, 772, 827, 839, 844, 853, 926, 956, 963, 974, 980, 993, 1002, 1032, 1036, 1062, 1095, 1141, 1152, 1184, 1187, 1208, 1223, 1265, 1266, 1313, 1315, 1341, 1352, 1362, 1371, 1415, 1452, 1471, 1479, 1496, 1509, 1516, 1562, 1624, 1656, 1674, 1679, 1682, 1774, 3028, 3064, 3085, 3144, 3154, 3172, 3174, 3177, 3194, 3206, 3210, 3240, 3243, 3570, 3674
Zero-point energy: 163.4 kcal/mol
Entropy at 298.15 K (vibrations below 60 cm^-1 counted as 60): 550.4 J/(mol K)
Rotational constants (GHz): 1.057, 0.158, 0.145

## C=C(CO/C=C\C(=O)OC)c1ccc(N)cc1, C13H15NO3

32
C13H15NO3
H -1.744 -0.060 0.009
N -0.706 -1.370 4.238
H 0.438 -2.869 -3.114
C -0.445 4.360 -0.263
C 1.170 0.755 -1.916
H -2.004 0.079 2.429
H -0.049 4.496 0.741
C -0.669 -0.636 -2.261
O 2.100 3.998 -0.633
H -0.470 -2.202 4.752
C -0.608 -1.495 2.854
H -1.524 4.263 -0.239
H -0.148 5.206 -0.877
C 0.420 -2.493 0.910
C 0.278 -2.413 2.284
H 0.870 -3.052 2.926
C 0.328 -2.856 -2.039
H 2.939 1.795 -1.656
H -1.750 -0.533 -2.187
H -1.567 -0.964 4.563
O 0.035 3.139 -0.828
O -0.163 0.637 -1.846
C -1.181 -0.741 0.630
C -0.179 -1.782 -1.417
C 1.868 1.836 -1.538
C -1.331 -0.655 2.007
H 1.698 -0.108 -2.307
H 0.621 -3.747 -1.503
C 1.372 3.089 -0.961
C -0.317 -1.673 0.048
H -0.412 -0.811 -3.307
H 1.133 -3.196 0.503

Frequencies (harmonic, cm-1): 9, 18, 32, 46, 86, 96, 114, 152, 172, 176, 232, 262, 287, 293, 344, 363, 379, 386, 406, 414, 484, 487, 504, 599, 613, 646, 653, 693, 715, 741, 761, 799, 823, 828, 844, 848, 868, 914, 949, 956, 968, 970, 980, 1031, 1044, 1093, 1096, 1123, 1142, 1154, 1185, 1209, 1220, 1266, 1308, 1315, 1317, 1327, 1354, 1365, 1394, 1448, 1455, 1472, 1483, 1495, 1508, 1509, 1562, 1624, 1656, 1673, 1676, 1692, 1766, 3048, 3061, 3111, 3141, 3148, 3152, 3172, 3173, 3175, 3196, 3207, 3231, 3242, 3572, 3676
Zero-point energy: 163.2 kcal/mol
Entropy at 298.15 K (vibrations below 60 cm^-1 counted as 60): 550.1 J/(mol K)
Rotational constants (GHz): 0.593, 0.293, 0.226

## N#Cc1ccc(C[C@@H](O)Cl)cc1, C9H8ClNO

20
C9H8ClNO
H -0.110 -0.340 2.303
N -0.180 4.507 -2.024
H -1.664 1.368 -2.263
H -1.472 -0.947 -1.419
H -0.029 -2.666 -0.377
C 0.253 -0.546 -0.209
C 1.055 1.740 -0.266
Cl -2.175 -2.019 1.364
C -0.085 3.420 -1.636
C 0.031 2.074 -1.152
C -0.878 1.102 -1.572
H 1.401 -2.181 0.539
C -0.389 -2.123 1.659
C -0.765 -0.196 -1.099
O -0.004 -1.236 2.642
H 1.760 2.495 0.049
H -0.231 -3.120 2.054
H 1.964 0.172 0.871
C 1.160 0.435 0.196
C 0.356 -1.940 0.338

Frequencies (harmonic, cm-1): 45, 60, 86, 133, 150, 246, 278, 344, 392, 403, 413, 443, 452, 548, 551, 616, 642, 657, 716, 778, 827, 860, 876, 932, 974, 980, 994, 1042, 1123, 1137, 1201, 1205, 1219, 1235, 1273, 1279, 1323, 1352, 1380, 1441, 1445, 1483, 1549, 1611, 1661, 2282, 3057, 3119, 3144, 3183, 3199, 3210, 3215, 3778
Zero-point energy: 95.1 kcal/mol
Entropy at 298.15 K (vibrations below 60 cm^-1 counted as 60): 436.6 J/(mol K)
Rotational constants (GHz): 1.878, 0.411, 0.381